## Proton affinities (calculated, gas phase, 298.15 K, machine-learned potential, ±0.5 kcal/mol)

### C#CCOc1cccc(CO)c1

| ion formed | atom | proton affinity (kcal/mol) |
| --- | --- | --- |
| C#CCOc1cccc(C[OH2+])c1 | O | 193.1 |
| C#CC[OH+]c1cccc(CO)c1 | O | 191.3 |

### NC1C=C1c1cccs1

| ion formed | atom | proton affinity (kcal/mol) |
| --- | --- | --- |
| [NH3+]C1C=C1c1cccs1 | N | 224.4 |